**Reaction enthalpies from bond strengths (calculated, isolated molecules, 298.15 K, bond dissociation enthalpies in kJ/mol, machine-learned potential, ±2 kJ/mol)**

COOCS(C)=O + C (methane) -> CCS(C)=O + COO (methyl hydroperoxide); broken C-O in COOCS(C)=O 275.6, C-H in C (methane) 438.0; formed C-C in CCS(C)=O 377.7, O-H in COO (methyl hydroperoxide) 357.1; ΔH 713.6 - 734.8 = -21.2 kJ/mol

O=CCC(=O)OCBr + Br (hydrogen bromide) -> O=CCC(=O)Br + OCBr; broken C-O in O=CCC(=O)OCBr 403.0, Br-H in Br (hydrogen bromide) 364.7; formed C-Br in O=CCC(=O)Br 285.2, O-H in OCBr 439.5; ΔH 767.7 - 724.7 = 43.0 kJ/mol